Electron affinities of radicals, computed (gas phase, 298.15 K, from a machine-learned potential, ±0.6 kcal/mol):

| radical | anion | electron affinity (kcal/mol) |
| --- | --- | --- |
| [NH]C(=O)c1cccc2cc(C=O)[nH]c12 | [NH-]C(=O)c1cccc2cc(C=O)[nH]c12 | 81.4 |
| NC(=O)c1cccc2c1[N]C(C=O)=C2 | NC(=O)c1cccc2cc(C=O)[n-]c12 | 79.6 |
| O=C(O)[C]1CCO1 | O=C(O)[C-]1CCO1 | 26.7 |
| CSc1ccc(C[NH])s1 | CSc1ccc(C[NH-])s1 | 30.7 |
| COC(=O)[C]1CCN([N+](=O)[O-])C(=O)C1 | COC(=O)[C-]1CCN([N+](=O)[O-])C(=O)C1 | 52.8 |
| COC(=O)C1[CH]C(=O)N([N+](=O)[O-])CC1 | COC(=O)C1[CH-]C(=O)N([N+](=O)[O-])CC1 | 58.4 |
| C=CC(=C)[CH]C(=O)O | C=CC(=C)[CH-]C(=O)O | 45.5 |
| C=CC(=C)CC([O])=O | C=CC(=C)CC(=O)[O-] | 80.5 |
| [CH2]C(=O)CC1CCC(C#N)C1=O | [CH2-]C(=O)CC1CCC(C#N)C1=O | 59.9 |
| CC(=O)[CH]C1CCC(C#N)C1=O | CC(=O)[CH-]C1CCC(C#N)C1=O | 57.9 |
| CC(=O)C[C]1CCC(C#N)C1=O | CC(=O)C[C-]1CCC(C#N)C1=O | 59.9 |
| CC(=O)CC1CC[C](C#N)C1=O | CC(=O)CC1CC[C-](C#N)C1=O | 66.8 |
| O=CN1CCC(Cc2ccccc2)[CH]C1=O | O=CN1CCC(Cc2ccccc2)[CH-]C1=O | 52.7 |
| COC(=O)N1CC[C](C(N)=O)CC1=O | COC(=O)N1CC[C-](C(N)=O)CC1=O | 41.6 |
| COC(=O)N1CCC(C([NH])=O)CC1=O | COC(=O)N1CCC(C([NH-])=O)CC1=O | 77.3 |
| COC(=O)N1CCC(C(N)=O)[CH]C1=O | COC(=O)N1CCC(C(N)=O)[CH-]C1=O | 56.1 |